Calculated isomers (isolated molecules, 298.15 K):

**C8H15O3PS (±0.02 eV)**

isomer: ΔH relative to the lowest isomer listed (eV)
C=CO[C@H](/C=C\P(C)C)S(C)(=O)=O: 1.777
C=C(CO/C=C/S(C)(=O)=O)P(C)C: 1.767
C=C[C@H](OC(=O)C[S@@](C)=O)P(C)C: 1.007
CP(C)[C@H]1CC[C@H](S(C)(=O)=O)C1=O: 0.000

**C10H23BO2Si (±0.01 eV)**

C[Si](C)(C)[C@H]1CCC[C@H](B(O)O)CC1: 0.106
C[Si](C)(C)[C@H]1CCC[C@@H](B(O)O)CC1: 0.000

**C8H7NO2S2 (±0.02 eV)**

O=[N+]([O-])c1ccc(CC(=S)S)cc1: 3.586
C[S@](=O)c1cc(-c2cccs2)on1: 3.150
CS(=O)(=O)c1ccc2cnsc2c1: 0.948
NS(=O)(=O)c1cccc2ccsc12: 0.567
O=C1NC(=O)[C@H](c2cccs2)[C@H]1S: 0.000

**C16H12N2 (±0.012 eV)**

C(=C/c1cnc2ccccc2n1)/c1ccccc1: 0.161
C(=C\c1cnc2ccccc2n1)/c1ccccc1: 0.000

**C8H11NO3 (±0.01 eV)**

CC(=O)C[C@H]1C(=O)N[C@H]1C(C)=O: 0.022
CC(=O)C[C@H]1C(=O)N[C@@H]1C(C)=O: 0.000

**C17H30N6 (±0.014 eV)**

CN(C)[C@H]1NC[C@H]2CCCC[C@]23CCN(Cc2cn[nH]n2)C[C@@H]13: 0.510
CN(C)[C@H]1NC[C@H]2CCCC[C@@]23CCN(Cc2cn[nH]n2)C[C@@H]13: 0.379
CN(C)[C@H]1NC[C@H]2CCCC[C@]23CCN(Cc2cn[nH]n2)C[C@H]13: 0.189
CN(C)[C@H]1NC[C@@H]2CCCC[C@]23CCN(Cc2cn[nH]n2)C[C@H]13: 0.000

**C13H18N2O3 (±0.012 eV)**

O=C(O[C@H]1C[C@H]1CCn1cccn1)[C@H]1CCCO1: 0.059
O=C(O[C@H]1C[C@@H]1CCn1cccn1)[C@H]1CCCO1: 0.054
O=C(O[C@H]1C[C@H]1CCn1cccn1)[C@@H]1CCCO1: 0.020
O=C(O[C@H]1C[C@@H]1CCn1cccn1)[C@@H]1CCCO1: 0.000

**C16H31NO3S (±0.04 eV)**

CCO[C@H]1CCCC[C@@H](NS(=O)(=O)[C@@H]2C[C@H]2C(C)(C)C)C1: 1.456
CC(C)(C)CC(C)(C)CC(=O)N1CCC[C@H](S(C)(=O)=O)C1: 0.000